## Computed geometry (isolated molecules, Å, at the energy minimum)

### O=C(O)[C@H]1CC[C@H](NCc2ccc3nnncc3c2)C1, C14H16N4O2

Rotational constants (GHz): 0.524, 0.234, 0.178

36
O=C(O)[C@H]1CC[C@H](NCc2ccc3nnncc3c2)C1 C14H16N4O2
N -2.1033 -1.0246 -0.2426
H 1.1076 4.3257 0.9023
C 2.7437 -2.2933 -0.7512
H -2.6525 3.4044 -0.9123
H -1.1337 0.6954 1.8906
C 2.3975 -1.3359 0.2067
H -3.3976 1.1207 -1.0499
H 2.0524 -3.9118 -1.9872
C 1.0747 -1.2514 0.6858
H -2.0996 1.0522 -2.2475
C -1.5064 2.5128 0.7461
H -0.2894 -3.7272 -1.1733
C -1.5853 0.3324 -0.2410
N 4.6715 -0.6084 0.1239
C -1.7811 1.0491 1.0913
O 0.1611 4.1827 0.7757
H -2.0932 3.2010 1.3525
O 0.8295 2.1020 1.2494
H 3.2952 0.3045 1.3164
C -0.0585 2.8673 0.9628
N 4.9402 -1.5914 -0.7961
C -2.3248 1.2539 -1.2005
H 0.8304 -0.4950 1.4208
C 3.4582 -0.4927 0.6006
N 4.0282 -2.3917 -1.2199
C 1.7629 -3.1740 -1.2530
H -1.3995 -1.6158 1.6220
H -0.5149 0.3708 -0.4911
C 0.4755 -3.0615 -0.7924
H -2.8202 0.9189 1.3985
H -1.0107 2.9800 -1.3393
H -2.1253 -1.3719 -1.1944
C 0.1116 -2.0985 0.1852
C -1.3364 -1.9574 0.5891
H -1.8301 -2.9275 0.5377
C -1.8780 2.6563 -0.7655

### O=C(O)[C@H]1CC[C@@H](NCc2ccc3nnncc3c2)C1, C14H16N4O2

Rotational constants (GHz): 1.050, 0.131, 0.130

36
O=C(O)[C@H]1CC[C@@H](NCc2ccc3nnncc3c2)C1 C14H16N4O2
H -4.2635 0.7392 -0.0963
C 2.0027 0.0548 1.7945
H -1.7904 1.7483 0.4986
C -3.3400 0.7408 -0.6725
H 1.4677 0.6494 2.5254
O -4.6107 2.1194 -2.1128
H -2.2758 0.1627 1.0925
H -4.5376 2.8624 -2.7254
H 3.9205 -2.1409 -0.7863
C 2.8511 -0.9864 2.2296
C 2.5556 -0.5059 -0.4881
C 3.0862 -1.3446 3.5720
H -1.3265 -1.5431 -2.1157
C -1.7023 -0.5531 -1.8666
C 0.9690 1.4086 -0.0535
C -2.0786 0.7439 0.1914
H 2.4027 -0.3028 -1.5389
H 2.6105 -0.8069 4.3844
C 1.8559 0.2984 0.4513
H -3.4199 -1.3959 -0.8475
O -2.4380 2.6080 -1.9188
C -3.1833 -0.5522 -1.4969
H -3.8493 -0.5944 -2.3570
C -3.3793 1.9195 -1.6063
H 0.4272 1.8391 0.7999
N 3.8771 -2.3277 3.9214
H -1.5304 0.0871 -2.7329
C 3.5362 -1.7715 1.2969
N 4.3565 -2.7918 1.6985
C -0.9690 0.0618 -0.6603
C 3.3819 -1.5211 -0.0842
H 1.5967 2.2016 -0.4648
N 4.5143 -3.0518 2.9483
H -0.4979 -0.7248 -0.0689
N 0.1010 0.9382 -1.1205
H -0.3205 1.7315 -1.5904

### CC(=O)CNS(=O)(=O)c1ccccc1, C9H11NO3S

Rotational constants (GHz): 0.721, 0.662, 0.460

25
CC(=O)CNS(=O)(=O)c1ccccc1 C9H11NO3S
S 1.0416 -0.6516 1.9819
H -0.4590 -3.1312 -1.9317
H 1.8801 2.5375 0.8713
H 0.3391 1.7977 1.2346
H -0.9322 2.2466 -1.1520
O 1.9157 -1.7470 2.2347
H 0.2460 3.5379 -0.9539
C -0.7286 -2.4224 -1.1624
C 0.0881 2.5524 -1.3909
H 0.2083 2.5899 -2.4688
C 1.0291 1.5438 -0.7999
H -1.6951 0.0846 1.6227
H -3.3512 -0.5303 -0.1340
H 2.5451 0.0366 0.5203
N 1.9590 0.4774 1.2224
C -0.1631 -1.1606 0.7957
H -2.7203 -2.1333 -1.9063
C 1.2751 1.6435 0.6978
C -1.4352 -0.5986 0.8270
C -2.0022 -1.8591 -1.1468
H 1.1892 -2.5061 -0.1847
O 1.5874 0.6954 -1.4580
C -2.3570 -0.9533 -0.1534
O 0.3416 0.0253 3.0241
C 0.1984 -2.0751 -0.1898